## Bond lengths and angles (calculated, gas phase, atoms numbered as in the SMILES, hydrogens last)

### C1CN[C@@H]2OC[C@H]3NCCC[C@@H]3[C@H]2C1

bond: length (Å)
- C1-C2: 1.520
- C2-N3: 1.459
- N3-C4: 1.441
- C4-O5: 1.408
- O5-C6: 1.416
- C6-C7: 1.522
- C7-N8: 1.465
- N8-C9: 1.468
- C9-C10: 1.522
- C10-C11: 1.535
- C11-C12: 1.537
- C12-C13: 1.526
- C13-C14: 1.526
- C14-C1: 1.526
- C13-C4: 1.522
- C12-C7: 1.524

angle: value (degrees)
- C2-C1-C14: 110.4
- C1-C2-N3: 109.4
- C2-N3-C4: 111.2
- N3-C4-O5: 106.9
- N3-C4-C13: 110.0
- O5-C4-C13: 111.8
- C4-O5-C6: 110.4
- O5-C6-C7: 111.7
- C6-C7-N8: 108.5
- C6-C7-C12: 110.2
- N8-C7-C12: 110.3
- C7-N8-C9: 114.4
- N8-C9-C10: 112.3
- C9-C10-C11: 109.7

### Cc1nccc(C=O)n1

bond: length (Å)
- C1-C2: 1.495
- C2:N3: 1.339
- N3:C4: 1.334
- C4:C5: 1.386
- C5:C6: 1.386
- C6-C7: 1.493
- C7=O8: 1.207
- C6:N9: 1.334
- N9:C2: 1.338

angle: value (degrees)
- C1-C2-N3: 117.3
- C1-C2-N9: 117.4
- N3-C2-N9: 125.3
- C2-N3-C4: 116.9
- N3-C4-C5: 122.5
- C4-C5-C6: 115.8
- C5-C6-C7: 121.5
- C5-C6-N9: 122.9
- C7-C6-N9: 115.5
- C6-C7-O8: 123.0
- C6-N9-C2: 116.6

### N[C@@H](CF)c1ccc(C(F)(F)F)cc1

bond: length (Å)
- N1-C2: 1.456
- C2-C3: 1.515
- C3-F4: 1.390
- C2-C5: 1.510
- C5:C6: 1.393
- C6:C7: 1.389
- C7:C8: 1.389
- C8-C9: 1.499
- C9-F10: 1.338
- C9-F11: 1.337
- C9-F12: 1.342
- C8:C13: 1.391
- C13:C14: 1.388
- C14:C5: 1.394

angle: value (degrees)
- N1-C2-C3: 108.1
- N1-C2-C5: 111.3
- C3-C2-C5: 108.5
- C2-C3-F4: 109.2
- C2-C5-C6: 120.0
- C2-C5-C14: 120.8
- C6-C5-C14: 119.2
- C5-C6-C7: 120.8
- C6-C7-C8: 119.5
- C7-C8-C9: 120.2
- C7-C8-C13: 120.4
- C9-C8-C13: 119.4
- C8-C9-F10: 111.8
- C8-C9-F11: 112.1

### C=C/C=C(/OC(C)=O)C(=O)Br

bond: length (Å)
- C1=C2: 1.340
- C2-C3: 1.447
- C3=C4: 1.343
- C4-O5: 1.379
- O5-C6: 1.373
- C6-C7: 1.492
- C6=O8: 1.197
- C4-C9: 1.481
- C9=O10: 1.185
- C9-Br11: 1.960

angle: value (degrees)
- C1-C2-C3: 120.9
- C2-C3-C4: 127.4
- C3-C4-O5: 118.6
- C3-C4-C9: 123.5
- O5-C4-C9: 117.7
- C4-O5-C6: 114.8
- O5-C6-C7: 110.4
- O5-C6-O8: 122.2
- C7-C6-O8: 127.4
- C4-C9-O10: 126.6
- C4-C9-Br11: 113.4
- O10-C9-Br11: 119.9

### NC[C@@]1(N)CCOCO1

bond: length (Å)
- N1-C2: 1.458
- C2-C3: 1.523
- C3-N4: 1.449
- C3-C5: 1.526
- C5-C6: 1.520
- C6-O7: 1.420
- O7-C8: 1.400
- C8-O9: 1.405
- O9-C3: 1.432

angle: value (degrees)
- N1-C2-C3: 109.3
- C2-C3-N4: 113.2
- C2-C3-C5: 111.6
- C2-C3-O9: 103.8
- N4-C3-C5: 110.2
- N4-C3-O9: 108.8
- C5-C3-O9: 108.8
- C3-C5-C6: 110.2
- C5-C6-O7: 109.8
- C6-O7-C8: 109.8
- O7-C8-O9: 112.0
- C8-O9-C3: 112.7

### N=C/C=C/CO

bond: length (Å)
- N1=C2: 1.278
- C2-C3: 1.457
- C3=C4: 1.337
- C4-C5: 1.496
- C5-O6: 1.410

angle: value (degrees)
- N1-C2-C3: 120.9
- C2-C3-C4: 121.9
- C3-C4-C5: 125.0
- C4-C5-O6: 114.3